Bonds broken and formed, computed (isolated molecules, 298.15 K, bond dissociation enthalpies in kcal/mol, from a machine-learned potential, ±0.5 kcal/mol)

CCC=CC(=O)OCC(N)=O + C (methane) → CCC=CC(C)=O + NC(=O)CO; broken C-O in CCC=CC(=O)OCC(N)=O 97.3, C-H in C (methane) 104.7; formed C-C in CCC=CC(C)=O 83.8, O-H in NC(=O)CO 105.7; ΔH 202.0 - 189.5 = 12.5 kcal/mol